## Electron affinities of radicals (computed, isolated molecules, 298.15 K, ±2 kJ/mol)

radical: anion, electron affinity (kJ/mol)
[NH]c1nc(=O)[nH]cc1-c1cccs1: [NH-]c1nc(=O)[nH]cc1-c1cccs1, 330
NC1=NC(=O)[N]C=C1c1cccs1: Nc1nc(=O)[n-]cc1-c1cccs1, 302
O=C[CH]C(CCC1CC1)[N+](=O)[O-]: O=C[CH-]C(CCC1CC1)[N+](=O)[O-], 247
[CH2]C(=O)OC1COC(C=C)C1: C=CC1CC(OC([CH2-])=O)CO1, 190